Calculated effects of one substituent (gas phase, 298.15 K, from a machine-learned potential, ±2 kJ/mol)

**Bond dissociation enthalpy**

substituent: molecule, product, bond dissociation enthalpy (kJ/mol)
methylsulfonyl: CC(=O)OCCC(C)S(C)(=O)=O, CC(=O)OC[CH]C(C)S(C)(=O)=O + [H], 403
methylthio: CSC(C)CCOC(C)=O, CSC(C)[CH]COC(C)=O + [H], 407
bromo: CC(=O)OCCC(C)Br, CC(=O)OC[CH]C(C)Br + [H], 408
hydroxymethyl: CC(=O)OCCC(C)CO, CC(=O)OC[CH]C(C)CO + [H], 410
aminomethyl: CC(=O)OCCC(C)CN, CC(=O)OC[CH]C(C)CN + [H], 410
tert-butyl: CC(=O)OCCC(C)C(C)(C)C, CC(=O)OC[CH]C(C)C(C)(C)C + [H], 410
isopropyl: CC(=O)OCCC(C)C(C)C, CC(=O)OC[CH]C(C)C(C)C + [H], 412
phenyl: CC(=O)OCCC(C)c1ccccc1, CC(=O)OC[CH]C(C)c1ccccc1 + [H], 414
carbamoyl: CC(=O)OCCC(C)C(N)=O, CC(=O)OC[CH]C(C)C(N)=O + [H], 415
mercapto: CC(=O)OCCC(C)S, CC(=O)OC[CH]C(C)S + [H], 415
chloro: CC(=O)OCCC(C)Cl, CC(=O)OC[CH]C(C)Cl + [H], 416
methoxycarbonyl: COC(=O)C(C)CCOC(C)=O, COC(=O)C(C)[CH]COC(C)=O + [H], 416
ethyl: CCC(C)CCOC(C)=O, CCC(C)[CH]COC(C)=O + [H], 417
dimethylamino: CC(=O)OCCC(C)N(C)C, CC(=O)OC[CH]C(C)N(C)C + [H], 417
formyl: CC(=O)OCCC(C)C=O, CC(=O)OC[CH]C(C)C=O + [H], 417
benzyl: CC(=O)OCCC(C)Cc1ccccc1, CC(=O)OC[CH]C(C)Cc1ccccc1 + [H], 418
cyclopropyl: CC(=O)OCCC(C)C1CC1, CC(=O)OC[CH]C(C)C1CC1 + [H], 418
methyl: CC(=O)OCCC(C)C, CC(=O)OC[CH]C(C)C + [H], 418
H: CCCCOC(C)=O, CC[CH]COC(C)=O + [H], 419
acetyl: CC(=O)OCCC(C)C(C)=O, CC(=O)OC[CH]C(C)C(C)=O + [H], 419
methoxy: COC(C)CCOC(C)=O, COC(C)[CH]COC(C)=O + [H], 420
vinyl: C=CC(C)CCOC(C)=O, C=CC(C)[CH]COC(C)=O + [H], 420
carboxy: CC(=O)OCCC(C)C(=O)O, CC(=O)OC[CH]C(C)C(=O)O + [H], 421
acetoxy: CC(=O)OCCC(C)OC(C)=O, CC(=O)OC[CH]C(C)OC(C)=O + [H], 422
trifluoromethyl: CC(=O)OCCC(C)C(F)(F)F, CC(=O)OC[CH]C(C)C(F)(F)F + [H], 423
nitro: CC(=O)OCCC(C)[N+](=O)[O-], CC(=O)OC[CH]C(C)[N+](=O)[O-] + [H], 423
methylperoxy: COOC(C)CCOC(C)=O, COOC(C)[CH]COC(C)=O + [H], 423
cyano: CC(=O)OCCC(C)C#N, CC(=O)OC[CH]C(C)C#N + [H], 424
ethynyl: C#CC(C)CCOC(C)=O, C#CC(C)[CH]COC(C)=O + [H], 424
hydroxy: CC(=O)OCCC(C)O, CC(=O)OC[CH]C(C)O + [H], 425
fluoro: CC(=O)OCCC(C)F, CC(=O)OC[CH]C(C)F + [H], 425
amino: CC(=O)OCCC(C)N, CC(=O)OC[CH]C(C)N + [H], 426
acetamido: CC(=O)NC(C)CCOC(C)=O, CC(=O)NC(C)[CH]COC(C)=O + [H], 428

2-furyl: COCCSCc1ccco1, COCC[S] + [CH2]c1ccco1, 245
propynyl: CC#CCSCCOC, [CH2]C#CC + COCC[S], 257
oxiranyl: COCCSCC1CO1, COCC[S] + [CH2]C1CO1, 297
methyl: CCSCCOC, [CH2]C + COCC[S], 305
methoxymethyl: COCCSCCOC, [CH2]COC + COCC[S], 306
H: COCCSC, COCC[S] + [CH3], 307
trifluoromethyl: COCCSCC(F)(F)F, COCC[S] + [CH2]C(F)(F)F, 316
2-hydroxyethyl: COCCSCCCO, COCC[S] + [CH2]CCO, 317

**Proton affinity**

substituent: molecule, product, proton affinity (kJ/mol)
cyano: N#Cc1cc(-c2ccccc2)ccn1, N#Cc1cc(-c2ccccc2)cc[nH+]1, 903
nitro: O=[N+]([O-])c1cc(-c2ccccc2)ccn1, O=[N+]([O-])c1cc(-c2ccccc2)cc[nH+]1, 905
fluoro: Fc1cc(-c2ccccc2)ccn1, Fc1cc(-c2ccccc2)cc[nH+]1, 914
trifluoromethyl: FC(F)(F)c1cc(-c2ccccc2)ccn1, FC(F)(F)c1cc(-c2ccccc2)cc[nH+]1, 916
methylsulfonyl: CS(=O)(=O)c1cc(-c2ccccc2)ccn1, CS(=O)(=O)c1cc(-c2ccccc2)cc[nH+]1, 926
chloro: Clc1cc(-c2ccccc2)ccn1, Clc1cc(-c2ccccc2)cc[nH+]1, 930
bromo: Brc1cc(-c2ccccc2)ccn1, Brc1cc(-c2ccccc2)cc[nH+]1, 933
hydroxy: Oc1cc(-c2ccccc2)ccn1, Oc1cc(-c2ccccc2)cc[nH+]1, 937
formyl: O=Cc1cc(-c2ccccc2)ccn1, O=Cc1cc(-c2ccccc2)cc[nH+]1, 938
carboxy: O=C(O)c1cc(-c2ccccc2)ccn1, O=C(O)c1cc(-c2ccccc2)cc[nH+]1, 939
mercapto: Sc1cc(-c2ccccc2)ccn1, Sc1cc(-c2ccccc2)cc[nH+]1, 943
carbamoyl: NC(=O)c1cc(-c2ccccc2)ccn1, NC(=O)c1cc(-c2ccccc2)cc[nH+]1, 944
acetyl: CC(=O)c1cc(-c2ccccc2)ccn1, CC(=O)c1cc(-c2ccccc2)cc[nH+]1, 954
methoxy: COc1cc(-c2ccccc2)ccn1, COc1cc(-c2ccccc2)cc[nH+]1, 956
H: (4-pyridyl)benzene (c1ccc(-c2ccncc2)cc1), c1ccc(-c2cc[nH+]cc2)cc1, 956
ethynyl: C#Cc1cc(-c2ccccc2)ccn1, C#Cc1cc(-c2ccccc2)cc[nH+]1, 956
methylthio: CSc1cc(-c2ccccc2)ccn1, CSc1cc(-c2ccccc2)cc[nH+]1, 958
acetoxy: CC(=O)Oc1cc(-c2ccccc2)ccn1, CC(=O)Oc1cc(-c2ccccc2)cc[nH+]1, 961
vinyl: C=Cc1cc(-c2ccccc2)ccn1, C=Cc1cc(-c2ccccc2)cc[nH+]1, 964
amino: Nc1cc(-c2ccccc2)ccn1, Nc1cc(-c2ccccc2)cc[nH+]1, 967
methoxycarbonyl: COC(=O)c1cc(-c2ccccc2)ccn1, COC(=O)c1cc(-c2ccccc2)cc[nH+]1, 968
cyclopropyl: c1ccc(-c2ccnc(C3CC3)c2)cc1, c1ccc(-c2cc[nH+]c(C3CC3)c2)cc1, 972
hydroxymethyl: OCc1cc(-c2ccccc2)ccn1, OCc1cc(-c2ccccc2)cc[nH+]1, 973
ethyl: CCc1cc(-c2ccccc2)ccn1, CCc1cc(-c2ccccc2)cc[nH+]1, 973
isopropyl: CC(C)c1cc(-c2ccccc2)ccn1, CC(C)c1cc(-c2ccccc2)cc[nH+]1, 975
phenyl: c1ccc(-c2ccnc(-c3ccccc3)c2)cc1, c1ccc(-c2cc[nH+]c(-c3ccccc3)c2)cc1, 977
acetamido: CC(=O)Nc1cc(-c2ccccc2)ccn1, CC(=O)Nc1cc(-c2ccccc2)cc[nH+]1, 977
tert-butyl: CC(C)(C)c1cc(-c2ccccc2)ccn1, CC(C)(C)c1cc(-c2ccccc2)cc[nH+]1, 980
dimethylamino: CN(C)c1cc(-c2ccccc2)ccn1, CN(C)c1cc(-c2ccccc2)cc[nH+]1, 990
aminomethyl: NCc1cc(-c2ccccc2)ccn1, NCc1cc(-c2ccccc2)cc[nH+]1, 998